**Acidities, computed (isolated molecules, 298.15 K, ±0.6 kcal/mol)**

N#CCC(=O)Nc1cccc([N+](=O)[O-])c1

ion formed: atom; deprotonation enthalpy (kcal/mol)
N#CCC(=O)[N-]c1cccc([N+](=O)[O-])c1: N; 327.2
N#C[CH-]C(=O)Nc1cccc([N+](=O)[O-])c1: C; 328.7

N#CCC(=O)Nc1ccccc1

N#C[CH-]C(=O)Nc1ccccc1: C; 336.8
N#CCC(=O)[N-]c1ccccc1: N; 337.9

N#Cc1cccc(NC(=O)CBr)c1

N#Cc1cccc([N-]C(=O)CBr)c1: N; 333.1
N#Cc1cccc(NC(=O)[CH-]Br)c1: C; 349.2

N#Cc1cccc(NC(=O)CC(N)=O)c1

N#Cc1cccc([N-]C(=O)CC(N)=O)c1: N; 329.8
N#Cc1cccc(NC(=O)[CH-]C(N)=O)c1: C; 333.0
N#Cc1cccc(NC(=O)CC([NH-])=O)c1: N; 336.1

N#Cc1cccc(NC(=O)CC2CC2)c1

N#Cc1cccc([N-]C(=O)CC2CC2)c1: N; 338.2
N#Cc1cccc(NC(=O)[CH-]C2CC2)c1: C; 357.2

N#Cc1cccc(NC(=O)CCO)c1

N#Cc1cccc([N-]C(=O)CCO)c1: N; 330.9
N#Cc1cccc(NC(=O)[CH-]CO)c1: C; 351.6

N#Cc1cccc(NC(=O)CCl)c1

N#Cc1cccc([N-]C(=O)CCl)c1: N; 334.0
N#Cc1cccc(NC(=O)[CH-]Cl)c1: C; 350.2

N#Cc1cccc(NC(=O)CO)c1

N#Cc1cccc([N-]C(=O)CO)c1: N; 329.8
N#Cc1cccc(NC(=O)[CH-]O)c1: C; 356.9

N#Cc1cccc(NC(=O)CS)c1

N#Cc1cccc(NC(=O)C[S-])c1: S; 328.3
N#Cc1cccc([N-]C(=O)CS)c1: N; 332.6
N#Cc1cccc(NC(=O)[CH-]S)c1: C; 346.0

N#Cc1cccc(NC(=O)C[N+](=O)[O-])c1

N#Cc1cccc(NC(=O)[CH-][N+](=O)[O-])c1: C; 318.0
N#Cc1cccc([N-]C(=O)C[N+](=O)[O-])c1: N; 325.0

N#Cc1cccc(NC(=O)Cc2ccccc2)c1

N#Cc1cccc([N-]C(=O)Cc2ccccc2)c1: N; 336.6
N#Cc1cccc(NC(=O)[CH-]c2ccccc2)c1: C; 347.5

NC(=O)CC(=O)Nc1cccc(Br)c1

NC(=O)CC(=O)[N-]c1cccc(Br)c1: N; 333.6
NC(=O)[CH-]C(=O)Nc1cccc(Br)c1: C; 336.4
[NH-]C(=O)CC(=O)Nc1cccc(Br)c1: N; 338.9